Tautomers, calculated (gas phase, 298.15 K, ±0.3 to 0.7 kcal/mol)

tautomer A: tautomer B, ΔH (A to B) (kcal/mol), ΔG (A to B) (kcal/mol)
- OC1=C(OC(F)(F)F)NC1O: O=C1NC(OC(F)(F)F)C1O, -34.4, -34.5
- OC1=NC(OC(F)(F)F)C1O: O=C1NC(OC(F)(F)F)C1O, -15.3, -15.5
- OC1=C(O)C(OC(F)(F)F)N1: O=C1NC(OC(F)(F)F)C1O, -30.7, -31.1
- O=C1C(O)NC1OC(F)(F)F: O=C1NC(OC(F)(F)F)C1O, -17.3, -17.2
- OC1=C(C2CCC2)C(S)N1: O=C1NC(S)C1C1CCC1, -29.7, -29.7
- OC1=NC(S)C1C1CCC1: O=C1NC(S)C1C1CCC1, -16.0, -16.2
- O=[N+]([O-])c1ccc(C2=C(O)NC2S)cc1: O=C1NC(S)C1c1ccc([N+](=O)[O-])cc1, -23.1, -23.1
- O=[N+]([O-])c1ccc(C2C(O)=NC2S)cc1: O=C1NC(S)C1c1ccc([N+](=O)[O-])cc1, -16.2, -16.3
- O=C1NC(=[N+]([O-])O)C1[SiH3]: O=C1NC([N+](=O)[O-])C1[SiH3], -15.1, -14.3
- O=[N+]([O-])C1NC(O)=C1[SiH3]: O=C1NC([N+](=O)[O-])C1[SiH3], -24.8, -24.4
- [O-][N+](O)=C1N=C(O)C1[SiH3]: O=C1NC([N+](=O)[O-])C1[SiH3], -32.2, -31.7
- O=[N+]([O-])C1N=C(O)C1[SiH3]: O=C1NC([N+](=O)[O-])C1[SiH3], -16.1, -16.6
- O=C1NC(c2ccc(Cl)cc2)C1=[N+]([O-])O: O=C1NC(c2ccc(Cl)cc2)C1[N+](=O)[O-], -14.2, -14.4
- [O-][N+](O)=C1C(O)=NC1c1ccc(Cl)cc1: O=C1NC(c2ccc(Cl)cc2)C1[N+](=O)[O-], -28.4, -28.4
- O=[N+]([O-])C1C(O)=NC1c1ccc(Cl)cc1: O=C1NC(c2ccc(Cl)cc2)C1[N+](=O)[O-], -14.8, -14.8
- O=[N+]([O-])C1=C(O)NC1c1ccc(Cl)cc1: O=C1NC(c2ccc(Cl)cc2)C1[N+](=O)[O-], -21.4, -21.7
- OC1=NC(c2ccccc2)C1c1cccs1: O=C1NC(c2ccccc2)C1c1cccs1, -16.0, -16.0
- OC1=C(c2cccs2)C(c2ccccc2)N1: O=C1NC(c2ccccc2)C1c1cccs1, -25.7, -25.5
- OC1=NC(c2ccco2)C1[SiH3]: O=C1NC(c2ccco2)C1[SiH3], -15.5, -15.7
- OC1=C([SiH3])C(c2ccco2)N1: O=C1NC(c2ccco2)C1[SiH3], -26.1, -25.9
- OC1=C(OC(F)(F)F)C(c2cccs2)N1: O=C1NC(c2cccs2)C1OC(F)(F)F, -30.7, -30.6
- OC1=NC(c2cccs2)C1OC(F)(F)F: O=C1NC(c2cccs2)C1OC(F)(F)F, -14.8, -14.9
- OC1=NC(c2cccs2)C1c1ccc(F)cc1: O=C1NC(c2cccs2)C1c1ccc(F)cc1, -15.5, -15.6
- OC1=C(c2ccc(F)cc2)C(c2cccs2)N1: O=C1NC(c2cccs2)C1c1ccc(F)cc1, -25.0, -24.7
- OB(O)C1CN=C1O: O=C1NCC1B(O)O, -18.4, -18.4
- OB(O)C1=C(O)NC1: O=C1NCC1B(O)O, -24.7, -24.7
- OC1=NCC1Br: O=C1NCC1Br, -14.7, -15.0
- OC1=C(Br)CN1: O=C1NCC1Br, -30.1, -30.2
- OC1=NCC1C(F)F: O=C1NCC1C(F)F, -16.3, -16.5
- OC1=C(C(F)F)CN1: O=C1NCC1C(F)F, -29.8, -29.7